Enthalpies of isomers (calculated, gas phase, 298.15 K)

C10H10O4 (±1 kJ/mol):

isomer                          ΔH relative to the lowest isomer listed (kJ/mol)
C=CO[C@@H](/C=C/C(=O)O)c1ccco1  0
C=CO[C@@H](/C=C\C(=O)O)c1ccco1  3

C11H11N3O2 (±3 kJ/mol):

isomer                                   ΔH relative to the lowest isomer listed (kJ/mol)
C=CC[C@@](N)(C#N)c1ccc([N+](=O)[O-])cc1  427
N#Cc1ccc(COC(=N)CC(N)=O)cc1              81
COc1ccc(-c2c[nH]c(=O)nc2N)cc1            53
N#Cc1ccc(CNC(=O)[C@@H](N)C=O)cc1         92
N#Cc1ccc(CC(=O)NCC(N)=O)cc1              6
N#Cc1ccc(CN(C=O)CC(N)=O)cc1              42
N#Cc1ccc(CNC(=O)CC(N)=O)cc1              0
CC(=O)NC[C@@H](N=O)c1ccc(C#N)cc1         281
N#CCCC(=O)O/N=C/c1ccc(N)cc1              220
N#Cc1ccc(/C=N/OC(=O)CCN)cc1              247
CC(=O)CNC(=O)Nc1ccc(C#N)cc1              38
N#Cc1ccc(CC(=O)O/N=C/CN)cc1              262

C4H5F4N (±0.8 kJ/mol):

isomer                     ΔH relative to the lowest isomer listed (kJ/mol)
FC[C@@H]1N[C@@H]1C(F)(F)F  9
FC[C@@H]1N[C@H]1C(F)(F)F   0

C6H7FO3 (±0.8 kJ/mol):

isomer                          ΔH relative to the lowest isomer listed (kJ/mol)
O=C(F)/C=C/[C@@H](O)[C@H]1CO1   3
O=C(F)/C=C/[C@@H](O)[C@@H]1CO1  0
O=C(F)/C=C\[C@@H](O)[C@H]1CO1   7
O=C(F)/C=C\[C@@H](O)[C@@H]1CO1  5

C11H11ClO (±1 kJ/mol):

isomer                  ΔH relative to the lowest isomer listed (kJ/mol)
C=C(Cl)CO/C=C\c1ccccc1  0
C=C(Cl)CO/C=C/c1ccccc1  2

C15H19N6O2P (±1.4 kJ/mol):

isomer                                                 ΔH relative to the lowest isomer listed (kJ/mol)
CP(C)c1cncnc1CC[C@@H]1CC[C@H]([N+](=O)[O-])c2ncnnc21   9
CP(C)c1cncnc1CC[C@@H]1CC[C@@H]([N+](=O)[O-])c2ncnnc21  0

C9H13N3O3 (±1 kJ/mol):

isomer                            ΔH relative to the lowest isomer listed (kJ/mol)
Cc1cc(/C=N\O[C@@H](C)C/C=N\O)no1  4
Cc1cc(/C=N/O[C@@H](C)C/C=N\O)no1  1
Cc1cc(/C=N\O[C@@H](C)C/C=N/O)no1  3
Cc1cc(/C=N/O[C@@H](C)C/C=N/O)no1  0

C15H17NS (±1.1 kJ/mol):

isomer                                 ΔH relative to the lowest isomer listed (kJ/mol)
C=C[C@H](C[C@H](C=C)SC)c1ccc(C#N)cc1   1
C=C[C@@H](C[C@H](C=C)c1ccc(C#N)cc1)SC  0